# Electron affinities of radicals (computed, gas phase, 298.15 K, from a machine-learned potential, ±0.02 eV)

radical	anion	electron affinity (eV)
CP(C)C1=C[N]N=C1	CP(C)c1cn[n-]c1	3.009
CP(C)C1=N[N]N=C1	CP(C)c1cn[n-]n1	3.388